Enthalpies of isomers (computed, gas phase, 298.15 K):

**C9H12O2 (±0.2 kcal/mol)**

{"isomer": "C=C/C=C(/OC)C(=O)C(=C)C", "relative_enthalpy_kcal_per_mol": 0.4}
{"isomer": "C=C/C=C(\\OC)C(=O)C(=C)C", "relative_enthalpy_kcal_per_mol": 0.0}

**C10H18O3Si (±0.2 kcal/mol)**

{"isomer": "C=C(CO/C=C\\[Si](C)(C)C)CC(=O)O", "relative_enthalpy_kcal_per_mol": 0.7}
{"isomer": "C=C(CO/C=C/[Si](C)(C)C)CC(=O)O", "relative_enthalpy_kcal_per_mol": 0.0}

**C6H11NO2S (±0.5 kcal/mol)**

{"isomer": "O=[N+]([O-])[C@H]1CCCSCC1", "relative_enthalpy_kcal_per_mol": 66.0}
{"isomer": "O/N=C/C[C@]1(O)CCCS1", "relative_enthalpy_kcal_per_mol": 40.3}
{"isomer": "CS(=O)(=O)[C@]12CCN[C@H]1C2", "relative_enthalpy_kcal_per_mol": 36.6}
{"isomer": "O/N=C(\\O)[C@H]1CCCCS1", "relative_enthalpy_kcal_per_mol": 33.3}
{"isomer": "CCS[C@]1(C(N)=O)CCO1", "relative_enthalpy_kcal_per_mol": 19.1}
{"isomer": "CSN(C(=O)O)C1CCC1", "relative_enthalpy_kcal_per_mol": 18.1}
{"isomer": "COC(=O)[C@H]1C[C@@H](CN)S1", "relative_enthalpy_kcal_per_mol": 17.9}
{"isomer": "CC(=O)[C@H]1C[C@H](O)SCN1", "relative_enthalpy_kcal_per_mol": 12.6}
{"isomer": "CCOC(=O)[C@H]1CNSC1", "relative_enthalpy_kcal_per_mol": 11.4}
{"isomer": "CC(=O)N[C@H]1CCOCS1", "relative_enthalpy_kcal_per_mol": 6.7}
{"isomer": "CC(=O)N[C@H]1CCSCO1", "relative_enthalpy_kcal_per_mol": 2.6}
{"isomer": "CN[C@H]1CCS[C@@H]1C(=O)O", "relative_enthalpy_kcal_per_mol": 0.0}

**C15H24N4O2 (±0.3 kcal/mol)**

{"isomer": "C=COc1cccc(N[C@H](CCO)NN[C@H]2CCCN2)c1", "relative_enthalpy_kcal_per_mol": 0.3}
{"isomer": "C=COc1cccc(N[C@H](CCO)NN[C@@H]2CCCN2)c1", "relative_enthalpy_kcal_per_mol": 0.0}